## Proton affinities (computed, isolated molecules, 298.15 K, ±2 kJ/mol)

### C=CC(C)OC=CC#N

ion formed          atom  proton affinity (kJ/mol)
C=CC(C)OC=CC#[NH+]  N     849.1
C=CC(C)[OH+]C=CC#N  O     762.4

### C=CC(C=C)OC=CCc1ccccc1

ion formed                  atom  proton affinity (kJ/mol)
C=CC(C=C)[OH+]C=CCc1ccccc1  O     863.2

### C=CC(C=O)OC=CP(C)C

ion formed              atom  proton affinity (kJ/mol)
C=CC(C=O)OC=C[PH+](C)C  P     964.9
C=CC(C=O)[OH+]C=CP(C)C  O     823.8